A distorted molecule: calculated positions (Å) and forces (kcal/mol/Å, ±0.2); atoms in the order of the SMILES, hydrogens last

# C/C(=C\C(N)=O)c1ccc(N)cc1

Energy above the relaxed shape: 27.6 kcal/mol

atom x y z Fx Fy Fz
C1 -1.331 -0.878 -1.935 0.3 0.3 0.7
C2 -0.379 -0.903 -0.773 -0.1 0.2 -0.5
C3 0.306 -1.997 -0.384 -0.4 1.1 -0.3
C4 0.220 -3.355 -0.969 2.3 7.2 8.3
N5 0.979 -4.275 -0.302 59.1 30.2 104.4
O6 -0.429 -3.675 -1.951 1.0 -3.7 -0.6
C7 -0.186 0.371 -0.046 0.1 -1.2 -0.2
C8 0.114 0.405 1.319 0.1 0.4 0.2
C9 0.313 1.601 1.989 0.0 0.2 0.3
C10 0.220 2.819 1.311 0.0 -0.4 -0.3
N11 0.362 4.025 1.994 -0.2 0.5 -0.4
C12 -0.097 2.799 -0.049 0.0 0.6 0.2
C13 -0.303 1.597 -0.708 -0.1 0.4 0.3
H14 -0.863 -0.380 -2.786 0.1 0.0 -0.3
H15 -1.598 -1.880 -2.244 -0.2 -0.3 -0.2
H16 -2.220 -0.306 -1.673 -0.1 -0.2 -0.1
H17 1.008 -1.890 0.433 -0.4 0.1 -0.5
H18 0.928 -5.230 -0.604 2.2 -3.6 4.2
H19 1.587 -3.990 0.813 -63.9 -31.1 -115.3
H20 0.164 -0.519 1.878 0.0 -0.3 0.1
H21 0.523 1.597 3.051 -0.1 0.0 -0.3
H22 0.629 4.804 1.416 -0.1 -0.3 0.2
H23 0.926 3.971 2.825 0.2 0.0 0.3
H24 -0.187 3.733 -0.590 0.1 -0.3 0.2
H25 -0.545 1.618 -1.760 -0.1 -0.1 -0.5

Bond to hydrogen, length, relaxed length, force on H away from its neighbour:
C1–H14 1.091 1.091 0.3
C1–H15 1.082 1.082 0.4
C1–H16 1.089 1.089 0.0
C3–H17 1.082 1.082 -0.6
N5–H18 1.003 1.003 2.1
N5–H19 1.302 1.001 -135.4
C8–H20 1.081 1.081 0.3
C9–H21 1.083 1.083 -0.3
N11–H22 1.006 1.006 -0.4
N11–H23 1.006 1.006 0.4
C12–H24 1.083 1.083 -0.4
C13–H25 1.080 1.080 0.5